Electron affinities of radicals (computed, isolated molecules, 298.15 K, machine-learned potential, ±0.5 kcal/mol):

| radical | anion | electron affinity (kcal/mol) |
| --- | --- | --- |
| [NH]CCC(F)C1CCC1 | [NH-]CCC(F)C1CCC1 | 24.4 |
| [CH2]S(=O)CC(=N)C(=O)OC | [CH2-]S(=O)CC(=N)C(=O)OC | 49.7 |
| Cc1ccc(C2=CC=C[N]2)cc1 | Cc1ccc(-c2ccc[n-]2)cc1 | 51.5 |
| COC(=O)C(=N)[CH]S(C)=O | COC(=O)C(=N)[CH-]S(C)=O | 55.2 |
| O=C[CH]C=NCC(F)(F)F | O=C[CH-]C=NCC(F)(F)F | 65.8 |
| [C]#CBCc1ccc(F)cc1 | [C-]#CBCc1ccc(F)cc1 | 83.1 |